Computed enthalpies of homolysis of CSCOC(=O)C(N)SC (isolated molecules, 298.15 K, some bonds left out, machine-learned potential, ±0.02 eV)

| bond | radicals formed | enthalpy of homolysis (eV) |
| --- | --- | --- |
| C-S | [CH3] (methyl radical) + CSC(N)C(=O)OC[S] | 3.236 |
| C-S | C[S] + [CH2]OC(=O)C(N)SC | 3.125 |
| C-O | CSC[O] + CSC(N)[C]=O | 4.231 |
| C-C | CSCO[C]=O + CS[CH]N | 3.599 |
| C-N | CS[CH]C(=O)OCSC + [NH2] (amino radical) | 3.219 |
| C-S | CSCOC(=O)[CH]N + C[S] | 2.379 |
| C-S | CSCOC(=O)C(N)[S] + [CH3] (methyl radical) | 3.284 |
| C-H | [CH2]SCOC(=O)C(N)SC + [H] (hydrogen atom) | 4.136 |
| C-H | CS[CH]OC(=O)C(N)SC + [H] (hydrogen atom) | 4.172 |
| C-H | CSCOC(=O)[C](N)SC + [H] (hydrogen atom) | 3.479 |
| N-H | CSCOC(=O)C([NH])SC + [H] (hydrogen atom) | 4.409 |
| C-H | [CH2]SC(N)C(=O)OCSC + [H] (hydrogen atom) | 4.096 |